Calculated conformers of C=C(C)C[C@@H](N=O)c1ccncc1 (gas phase, atoms numbered as in the SMILES, hydrogens last, machine-learned potential, ±0.1 kcal/mol):

| conformer | shape | ΔE (kcal/mol) |
| --- | --- | --- |
| 1 | C1-C2-C4-C5 112°; C2-C4-C5-N6 -178°; C4-C5-N6-O7 -102°; C4-C5-C8-C9 114° | 0.00 |
| 2 | C1-C2-C4-C5 -112°; C2-C4-C5-N6 65°; C4-C5-N6-O7 -114°; C4-C5-C8-C9 116° | 0.31 |
| 3 | C1-C2-C4-C5 -86°; C2-C4-C5-N6 174°; C4-C5-N6-O7 11°; C4-C5-C8-C9 109° | 1.07 |
| 4 | C1-C2-C4-C5 -4°; C2-C4-C5-N6 176°; C4-C5-N6-O7 -128°; C4-C5-C8-C9 153° | 1.21 |
| 5 | C1-C2-C4-C5 0°; C2-C4-C5-N6 68°; C4-C5-N6-O7 28°; C4-C5-C8-C9 117° | 1.30 |